# Bridge cut from silicon, H32Si20, heated, 1.5 ps at each temperature, calculated

| temperature (K) | bonds left from before heating | pieces | outcome |
| --- | --- | --- | --- |
| 300 | 100% | 1 | bends but holds |
| 700 | 100% | 1 | bends but holds |
| 1100 | 100% | 1 | bends but holds |
| 1600 | 100% | 1 | bends but holds |
| 2200 | 100% | 1 | bends but holds |

* * *

# Table cut from silicon, H22Si16, heated, 1.5 ps at each temperature

| temperature (K) | bonds left from before heating | pieces | outcome |
| --- | --- | --- | --- |
| 300 | 100% | 1 | bends but holds |
| 700 | 100% | 1 | bends but holds |
| 1100 | 100% | 1 | bends but holds |
| 1600 | 100% | 1 | bends but holds |
| 2200 | 100% | 1 | bends but holds |

Relaxed (Å):
Si (-6.64, 4.11, 1.35); Si (-4.91, 3.25, 2.66); Si (-5.47, 5.49, -0.11); Si (-3.54, 1.88, 1.34); Si (-4.08, 6.66, 1.35); Si (-2.20, 0.52, 2.68); Si (-3.23, 4.92, 2.66); Si (-0.85, -0.83, 1.34); Si (-1.86, 3.55, 1.34); Si (0.52, -2.20, 2.66); Si (-0.51, 2.20, 2.68); Si (1.37, -3.94, 1.35); Si (0.83, 0.85, 1.34); Si (2.77, -2.77, -0.12); Si (2.20, -0.53, 2.66); Si (3.93, -1.39, 1.35); H (-7.42, 3.04, 0.68); H (-7.56, 4.93, 2.17); H (-5.35, 2.68, 3.96); H (-4.63, 4.64, -0.99); H (-6.33, 6.35, -0.96); H (-4.16, 1.27, 0.13); H (-4.89, 7.59, 2.17); H (-3.01, 7.42, 0.67); H (-2.81, -0.08, 3.89); H (-2.66, 5.37, 3.96); H (-1.46, -1.44, 0.14); H (-1.25, 4.17, 0.14); H (-0.04, -2.65, 3.96); H (0.10, 2.81, 3.89); H (0.30, -4.71, 0.67); H (2.18, -4.87, 2.17); H (1.44, 1.45, 0.14); H (3.62, -3.63, -0.96); H (1.92, -1.93, -0.99); H (2.65, 0.03, 3.95); H (4.86, -2.20, 2.17); H (4.71, -0.32, 0.67)